# Computed enthalpies of isomers (gas phase, 298.15 K, ±0.2 kcal/mol)

## C9H17NO2

{"isomer": "C=CO[C@H](/C=C/N(C)C)CCO", "delta_h_relative_to_the_lowest_isomer_listed_kcal_per_mol": 0.0}
{"isomer": "C=CO[C@H](/C=C\\N(C)C)CCO", "delta_h_relative_to_the_lowest_isomer_listed_kcal_per_mol": 4.7}

## C14H16O2

{"isomer": "COC(=O)/C(=C/c1ccc(C)cc1)C1CC1", "delta_h_relative_to_the_lowest_isomer_listed_kcal_per_mol": 0.0}
{"isomer": "COC(=O)/C(=C\\c1ccc(C)cc1)C1CC1", "delta_h_relative_to_the_lowest_isomer_listed_kcal_per_mol": 2.5}